Bond lengths and angles, calculated (gas phase, atoms numbered as in the SMILES, hydrogens last)

N[C@@H]1C(=O)NC(=O)[C@@H]1Oc1ccccc1:

bond: length (Å)
- N1-C2: 1.436
- C2-C3: 1.531
- C3=O4: 1.202
- C3-N5: 1.388
- N5-C6: 1.382
- C6=O7: 1.204
- C6-C8: 1.537
- C8-O9: 1.415
- O9-C10: 1.377
- C10:C11: 1.389
- C11:C12: 1.394
- C12:C13: 1.387
- C13:C14: 1.393
- C14:C15: 1.386
- C8-C2: 1.527
- C15:C10: 1.392

angle: value (degrees)
- N1-C2-C3: 117.3
- N1-C2-C8: 114.2
- C3-C2-C8: 102.9
- C2-C3-O4: 127.7
- C2-C3-N5: 106.4
- O4-C3-N5: 125.9
- C3-N5-C6: 113.8
- N5-C6-O7: 125.7
- N5-C6-C8: 106.3
- O7-C6-C8: 128.0
- C6-C8-O9: 108.7
- C6-C8-C2: 103.0
- O9-C8-C2: 106.9
- C8-O9-C10: 118.5

NC[C@@H]1C(=O)NC(=O)[C@@H]1C(F)F:

bond: length (Å)
- N1-C2: 1.463
- C2-C3: 1.531
- C3-C4: 1.523
- C4=O5: 1.206
- C4-N6: 1.379
- N6-C7: 1.388
- C7=O8: 1.200
- C7-C9: 1.523
- C9-C10: 1.511
- C10-F11: 1.351
- C10-F12: 1.366
- C9-C3: 1.539

angle: value (degrees)
- N1-C2-C3: 110.2
- C2-C3-C4: 107.6
- C2-C3-C9: 116.0
- C4-C3-C9: 103.6
- C3-C4-O5: 126.9
- C3-C4-N6: 107.7
- O5-C4-N6: 125.4
- C4-N6-C7: 114.4
- N6-C7-O8: 125.1
- N6-C7-C9: 106.2
- O8-C7-C9: 128.6
- C7-C9-C10: 112.6
- C7-C9-C3: 104.6
- C10-C9-C3: 117.8

NC[C@@H]1C(=O)NC(=O)[C@H]1C(F)F:

bond: length (Å)
- N1-C2: 1.461
- C2-C3: 1.522
- C3-C4: 1.521
- C4=O5: 1.205
- C4-N6: 1.384
- N6-C7: 1.381
- C7=O8: 1.204
- C7-C9: 1.520
- C9-C10: 1.505
- C10-F11: 1.360
- C10-F12: 1.360
- C9-C3: 1.529

angle: value (degrees)
- N1-C2-C3: 109.5
- C2-C3-C4: 110.9
- C2-C3-C9: 114.8
- C4-C3-C9: 103.9
- C3-C4-O5: 127.2
- C3-C4-N6: 107.7
- O5-C4-N6: 125.1
- C4-N6-C7: 114.3
- N6-C7-O8: 125.9
- N6-C7-C9: 106.9
- O8-C7-C9: 127.2
- C7-C9-C10: 110.6
- C7-C9-C3: 105.5
- C10-C9-C3: 114.9

NC[C@@H]1C(=O)NC(=O)[C@@H]1CCO:

bond: length (Å)
- N1-C2: 1.465
- C2-C3: 1.526
- C3-C4: 1.518
- C4=O5: 1.208
- C4-N6: 1.377
- N6-C7: 1.386
- C7=O8: 1.204
- C7-C9: 1.523
- C9-C10: 1.541
- C10-C11: 1.524
- C11-O12: 1.411
- C9-C3: 1.547

angle: value (degrees)
- N1-C2-C3: 112.7
- C2-C3-C4: 113.0
- C2-C3-C9: 121.2
- C4-C3-C9: 104.5
- C3-C4-O5: 127.1
- C3-C4-N6: 107.0
- O5-C4-N6: 125.9
- C4-N6-C7: 113.7
- N6-C7-O8: 124.8
- N6-C7-C9: 108.1
- O8-C7-C9: 127.1
- C7-C9-C10: 111.4
- C7-C9-C3: 103.4
- C10-C9-C3: 118.5

NC[C@@H]1C(=O)NC(=O)[C@H]1CCO:

bond: length (Å)
- N1-C2: 1.468
- C2-C3: 1.526
- C3-C4: 1.518
- C4=O5: 1.205
- C4-N6: 1.382
- N6-C7: 1.384
- C7=O8: 1.204
- C7-C9: 1.523
- C9-C10: 1.529
- C10-C11: 1.522
- C11-O12: 1.411
- C9-C3: 1.538

angle: value (degrees)
- N1-C2-C3: 110.8
- C2-C3-C4: 108.9
- C2-C3-C9: 115.3
- C4-C3-C9: 105.3
- C3-C4-O5: 127.2
- C3-C4-N6: 107.7
- O5-C4-N6: 125.1
- C4-N6-C7: 114.5
- N6-C7-O8: 124.9
- N6-C7-C9: 107.8
- O8-C7-C9: 127.3
- C7-C9-C10: 109.5
- C7-C9-C3: 104.7
- C10-C9-C3: 115.9

NC[C@@H]1C(=O)NC(=O)[C@H]1CF:

bond: length (Å)
- N1-C2: 1.461
- C2-C3: 1.523
- C3-C4: 1.520
- C4=O5: 1.206
- C4-N6: 1.383
- N6-C7: 1.384
- C7=O8: 1.205
- C7-C9: 1.518
- C9-C10: 1.509
- C10-F11: 1.389
- C9-C3: 1.530

angle: value (degrees)
- N1-C2-C3: 109.5
- C2-C3-C4: 110.8
- C2-C3-C9: 115.0
- C4-C3-C9: 104.3
- C3-C4-O5: 127.4
- C3-C4-N6: 107.5
- O5-C4-N6: 125.1
- C4-N6-C7: 114.2
- N6-C7-O8: 125.3
- N6-C7-C9: 107.1
- O8-C7-C9: 127.6
- C7-C9-C10: 110.8
- C7-C9-C3: 105.1
- C10-C9-C3: 115.2